A distorted molecule: calculated positions (Å) and forces (kcal/mol/Å, ±0.2); atoms in the order of the SMILES, hydrogens last

**O=C(O)[C@@H]1N[C@H]1c1cccs1**

Energy above the relaxed shape: 29.7 kcal/mol

atom x y z Fx Fy Fz
O1 3.503 0.501 0.576 -46.0 35.7 -54.3
C2 2.668 1.006 -0.230 -32.2 -90.2 187.9
O3 2.884 1.515 -1.310 98.4 75.4 -136.2
C4 1.157 0.990 0.060 43.6 40.8 3.0
N5 0.780 0.742 1.471 -27.8 16.8 -11.7
C6 0.693 -0.279 0.500 -107.2 -60.1 -10.9
C7 -0.772 -0.690 0.145 43.7 -9.5 -22.3
C8 -1.957 -0.164 0.528 26.1 50.6 60.5
C9 -3.085 -0.693 -0.051 21.2 -58.0 -55.6
C10 -2.773 -1.684 -0.986 49.7 43.4 42.3
S11 -1.015 -1.903 -1.098 -33.6 13.3 15.5
H12 3.896 1.613 -1.391 -44.6 -7.5 -3.9
H13 0.488 1.697 -0.453 14.3 -12.3 2.5
H14 1.554 0.546 2.036 39.3 2.2 19.2
H15 1.305 -1.141 0.530 23.3 -8.8 1.6
H16 -1.979 0.615 1.332 0.6 -17.1 -20.7
H17 -4.062 -0.434 0.154 -40.7 13.1 10.9
H18 -3.422 -2.265 -1.528 -28.0 -27.7 -27.8